Bond strengths of C=CCC=C(C)O (computed, gas phase, 298.15 K, ±0.019 eV)

bond	radicals formed	bond dissociation enthalpy (eV)
C-H	[CH]=CCC=C(C)O + hydrogen atom ([H])	4.844
C-H	C=CC[C]=C(C)O + hydrogen atom ([H])	4.841
C-O	C=CCC=[C]C + hydroxyl radical ([OH])	4.774
C-H	C=[C]CC=C(C)O + hydrogen atom ([H])	4.676
C-C	C=CCC=[C]O + methyl radical ([CH3])	4.497
C-H	[CH2]C(O)=CCC=C + hydrogen atom ([H])	3.877
C-C	allyl radical ([CH2]C=C) + [CH]=C(C)O	3.828
C-C	vinyl radical ([CH]=C) + [CH2]C=C(C)O	3.680
O-H	C=CCC=C(C)[O] + hydrogen atom ([H])	3.585
C-H	C=C[CH]C=C(C)O + hydrogen atom ([H])	3.400